Isomers (calculated, isolated molecules, 298.15 K)

C12H8F3NO (±1.1 kJ/mol)

isomer: ΔH relative to the lowest isomer listed (kJ/mol)
- N#C/C=C/C(=O)Cc1ccc(C(F)(F)F)cc1: 0.0
- N#C/C=C\C(=O)Cc1ccc(C(F)(F)F)cc1: 5.3

C15H16N2O (±1.2 kJ/mol)

- C=C[C@@H](C[C@@H](C=C)C(N)=O)c1ccc(C#N)cc1: 0.0
- C=C[C@H](C[C@@H](C=C)c1ccc(C#N)cc1)C(N)=O: 0.9

C17H24N4O3 (±4 kJ/mol)

- C[C@H](CCC(=O)[C@@H]1CCCNCC1)C(=O)c1ncncc1C(N)=O: 0.0
- CCO[C@H]1[C@@H](C)[C@H](N(C)c2ccc3n[nH]nc3c2)CC[C@@H]1C(=O)O: 66.8
- CC(=O)N(C(=O)NC#CC1CCN(C)CC1)c1nc(C(C)C)co1: 187.5
- NC(=O)[C@H]1C[C@H](NCc2ccncc2)CC[C@@H]2CC[C@@]2([N+](=O)[O-])C1: 289.0

C9H14N2O2S (±1 kJ/mol)

- NC(=O)/C(=N\O)[C@]12CCC[C@H]1CCS2: 0.0
- NC(=O)/C(=N/O)[C@]12CCC[C@H]1CCS2: 3.8
- NC(=O)/C(=N\O)[C@]12CCC[C@@H]1CCS2: 34.7
- NC(=O)/C(=N/O)[C@]12CCC[C@@H]1CCS2: 51.9

C9H12N2S (±0.9 kJ/mol)

- CS[N@]1C[C@H]1c1ccc(N)cc1: 0.0
- CS[N@]1C[C@@H]1c1ccc(N)cc1: 9.4

C13H14O2 (±1 kJ/mol)

- COc1ccc(/C=C/C=C/C(C)=O)cc1: 0.0
- COc1ccc(/C=C/C=C\C(C)=O)cc1: 6.0
- COc1ccc(/C=C\C=C\C(C)=O)cc1: 10.8
- COc1ccc(/C=C\C=C/C(C)=O)cc1: 20.5

C6H12N2O2S (±0.9 kJ/mol)

- C=C[C@H](N)N/C=C\S(C)(=O)=O: 0.0
- C=C[C@H](N)N/C=C/S(C)(=O)=O: 3.6

C11H13N5O3 (±1.2 kJ/mol)

- C[C@H](c1cc(N)nn1C(=O)O)[C@@H]1CCc2onnc21: 0.0
- C[C@H](c1cc(N)nn1C(=O)O)[C@H]1CCc2onnc21: 0.3